## Binding of pairs of molecules (computed, isolated molecules, best geometry found, against the relaxed molecules far apart, ±0.4 kJ/mol)

pair                  binding energy (kJ/mol)
C=C(C)[SiH3] with CC  8